Computed electron affinities of radicals (gas phase, 298.15 K, from a machine-learned potential, ±2 kJ/mol)

radical: anion | electron affinity (kJ/mol)
[NH]C(=O)c1ccc(C(N)=O)cc1: [NH-]C(=O)c1ccc(C(N)=O)cc1 | 317
CC(C)(C)c1cscc1C[NH]: CC(C)(C)c1cscc1C[NH-] | 115
NCC=C([O])CN: NCC=C([O-])CN | 208
[CH2]C(=O)COCC=O: [CH2-]C(=O)COCC=O | 220
CC(=O)[CH]OCC=O: CC(=O)[CH-]OCC=O | 174
CC(=O)CO[CH]C=O: CC(=O)CO[CH-]C=O | 181
CC(=O)[N]C(C(=O)O)C1CCC1: CC(=O)[N-]C(C(=O)O)C1CCC1 | 356
CC(=O)N[C](C(=O)O)C1CCC1: CC(=O)N[C-](C(=O)O)C1CCC1 | 193
CC(=O)NC(C([O])=O)C1CCC1: CC(=O)NC(C(=O)[O-])C1CCC1 | 391
O=C([CH]S)NC[N+](=O)[O-]: O=C([CH-]S)NC[N+](=O)[O-] | 209
O=C(C[S])NC[N+](=O)[O-]: O=C(C[S-])NC[N+](=O)[O-] | 289
O=C(CS)[N]C[N+](=O)[O-]: O=C(CS)[N-]C[N+](=O)[O-] | 366